Relaxed molecules: computed positions (Å); atoms in no particular order

atom x y z
H1 0.297 2.097 0.699
C2 -0.566 0.126 0.709
C3 -0.677 -0.762 -1.649
C4 -1.345 0.092 -0.569
H5 -1.266 -0.749 -2.565
H6 1.360 -0.270 -1.081
H7 -1.462 1.115 -0.927
S8 -0.481 -1.250 1.741
Cl9 1.501 -1.454 -3.089
H10 -0.612 -1.798 -1.310
H11 1.510 1.480 2.961
H12 0.933 -0.971 3.708
C13 0.205 1.144 1.200
C14 0.735 -0.322 -1.964
H15 -2.346 -0.304 -0.394
C16 0.863 0.810 2.417
Br17 0.766 1.474 -2.712
C18 0.584 -0.461 2.827

SMILES: Cl[C@@H](Br)CCc1cccs1

---

atom x y z
H1 -0.805 -1.199 2.321
H2 -2.271 1.083 -2.510
H3 -0.808 2.062 -2.697
O4 1.363 0.292 2.430
C5 1.548 -0.264 1.380
O6 -0.843 -2.779 1.064
H7 3.398 -0.031 1.441
O8 2.764 -0.439 0.836
C9 -0.599 0.399 -1.373
C10 -0.476 -1.678 1.385
C11 0.449 -0.835 0.517
C12 -1.407 1.492 -1.985
F13 -1.871 2.370 -1.026
H14 -0.207 -0.336 -2.068
H15 0.862 -1.467 -0.266
C16 -0.352 0.297 -0.071
H17 -0.743 1.032 0.622

SMILES: O=C[C@@H](/C=C/CF)C(=O)O